## Geometry (calculated, isolated molecules, Å, at the energy minimum)

### CP(C)CC#CCCO, C7H13OP

Rotational constants (GHz): 2.209, 0.683, 0.628

22
CP(C)CC#CCCO C7H13OP
H 0.338 -2.704 1.018
C 2.153 0.591 1.446
H -1.246 -0.689 2.434
H -2.050 1.704 -2.822
H -0.977 1.912 -1.431
O -2.610 0.657 -1.199
C -0.471 0.047 2.218
C -1.569 1.186 -1.995
H -2.201 0.097 -0.532
H -0.691 0.538 1.270
H 2.200 1.422 2.149
C -0.027 -0.640 -1.429
H -1.231 -0.593 -3.149
C 0.971 -1.869 0.712
C 0.421 -1.222 -0.470
C -0.650 0.093 -2.532
H 1.956 -2.286 0.494
H -0.487 0.791 3.014
H 0.117 0.542 -3.165
H 1.710 0.936 0.511
P 1.174 -0.764 2.199
H 3.171 0.252 1.258

### CP(C)CC#CO, C5H9OP

Rotational constants (GHz): 3.650, 1.108, 1.098

16
CP(C)CC#CO C5H9OP
O -1.763 -1.535 2.418
C 1.932 0.152 0.065
C 0.037 -0.656 -1.827
H -2.457 -1.255 3.021
C -1.423 -0.522 1.647
C -0.602 1.403 0.004
H 2.356 0.941 0.686
C -1.071 0.367 0.916
H -0.230 2.266 0.559
P 0.766 0.883 -1.146
H -0.303 -1.330 -1.040
H 0.787 -1.160 -2.435
H -1.419 1.762 -0.625
H 1.445 -0.585 0.705
H -0.804 -0.406 -2.473
H 2.749 -0.325 -0.476